## Conformers, computed (gas phase, atoms numbered as in the SMILES, hydrogens last, machine-learned potential, ±0.1 kcal/mol)

### CC(=O)C[C@H](N)CBr

conformer,shape,relative energy (kcal/mol)
1,C1-C2-C4-C5 175°; C2-C4-C5-N6 63°; C4-C5-N6-H15 172°; C4-C5-C7-Br8 -61°; hydrogen bond N6-H···O3 2.27 Å,0.00
2,C1-C2-C4-C5 -170°; C2-C4-C5-N6 -170°; C4-C5-N6-H15 173°; C4-C5-C7-Br8 62°,0.18
3,C1-C2-C4-C5 180°; C2-C4-C5-N6 -67°; C4-C5-N6-H15 63°; C4-C5-C7-Br8 -67°; hydrogen bond N6-H···O3 2.28 Å,0.28
4,C1-C2-C4-C5 -170°; C2-C4-C5-N6 -172°; C4-C5-N6-H15 -63°; C4-C5-C7-Br8 61°,0.79
5,C1-C2-C4-C5 -177°; C2-C4-C5-N6 -172°; C4-C5-N6-H15 66°; C4-C5-C7-Br8 -177°,1.31

### CC(=O)C[C@H](N)CC#N

conformer,shape,relative energy (kcal/mol)
1,C1-C2-C4-C5 -179°; C2-C4-C5-N6 -66°; C4-C5-N6-H16 65°; C4-C5-C7-C8 -61°; hydrogen bond N6-H···O3 2.27 Å,0.00
2,C1-C2-C4-C5 -176°; C2-C4-C5-N6 -168°; C4-C5-N6-H16 -66°; C4-C5-C7-C8 61°,0.15
3,C1-C2-C4-C5 178°; C2-C4-C5-N6 -66°; C4-C5-N6-H16 68°; C4-C5-C7-C8 -179°; hydrogen bond N6-H···O3 2.29 Å,0.22
4,C1-C2-C4-C5 -172°; C2-C4-C5-N6 -172°; C4-C5-N6-H16 -57°; C4-C5-C7-C8 60°,0.64
5,C1-C2-C4-C5 170°; C2-C4-C5-N6 63°; C4-C5-N6-H16 -52°; C4-C5-C7-C8 -51°; hydrogen bond N6-H···O3 2.29 Å,0.69

### CC(=O)CC(N)CC(C)=O

conformer,shape,relative energy (kcal/mol)
1,C1-C2-C4-C5 176°; C2-C4-C5-N6 67°; C4-C5-N6-H17 177°; C4-C5-C7-C8 68°; C5-C7-C8-C9 -178°; hydrogen bond N6-H···O3 2.25 Å,0.00
2,C1-C2-C4-C5 -176°; C2-C4-C5-N6 -171°; C4-C5-N6-H17 63°; C4-C5-C7-C8 65°; C5-C7-C8-C9 179°,0.38
3,C1-C2-C4-C5 96°; C2-C4-C5-N6 -64°; C4-C5-N6-H17 -60°; C4-C5-C7-C8 171°; C5-C7-C8-C9 180°; hydrogen bond N6-H···O10 2.28 Å,0.44
4,C1-C2-C4-C5 -89°; C2-C4-C5-N6 172°; C4-C5-N6-H17 -56°; C4-C5-C7-C8 175°; C5-C7-C8-C9 178°; hydrogen bond N6-H···O10 2.30 Å,0.71
5,C1-C2-C4-C5 -158°; C2-C4-C5-N6 -155°; C4-C5-N6-H17 177°; C4-C5-C7-C8 -53°; C5-C7-C8-C9 -89°,0.85

### CC(=O)C[C@H](N)CNC(C)=O

conformer,shape,relative energy (kcal/mol)
1,C1-C2-C4-C5 -159°; C2-C4-C5-N6 -173°; C4-C5-N6-H18 166°; C4-C5-C7-N8 62°; C5-C7-N8-C9 -96°,0.00
2,C1-C2-C4-C5 -96°; C2-C4-C5-N6 70°; C4-C5-N6-H18 69°; C4-C5-C7-N8 -51°; C5-C7-N8-C9 -83°; hydrogen bond N8-H···O3 2.28 Å,0.74
3,C1-C2-C4-C5 170°; C2-C4-C5-N6 61°; C4-C5-N6-H18 70°; C4-C5-C7-N8 -169°; C5-C7-N8-C9 86°; hydrogen bond N6-H···O3 2.25 Å,1.45
4,C1-C2-C4-C5 74°; C2-C4-C5-N6 179°; C4-C5-N6-H18 175°; C4-C5-C7-N8 -71°; C5-C7-N8-C9 -76°,1.79
5,C1-C2-C4-C5 -95°; C2-C4-C5-N6 -65°; C4-C5-N6-H18 -55°; C4-C5-C7-N8 -178°; C5-C7-N8-C9 133°,1.88

### CC(=O)NC[C@H](N)CC#N

conformer,shape,relative energy (kcal/mol)
1,C1-C2-N4-C5 173°; C2-N4-C5-C6 98°; N4-C5-C6-N7 57°; C5-C6-N7-H18 172°; C5-C6-C8-C9 -179°,0.00
2,C1-C2-N4-C5 171°; C2-N4-C5-C6 -81°; N4-C5-C6-N7 -64°; C5-C6-N7-H18 -73°; C5-C6-C8-C9 65°,0.31
3,C1-C2-N4-C5 180°; C2-N4-C5-C6 -94°; N4-C5-C6-N7 46°; C5-C6-N7-H18 -64°; C5-C6-C8-C9 59°,0.32
4,C1-C2-N4-C5 175°; C2-N4-C5-C6 -80°; N4-C5-C6-N7 -64°; C5-C6-N7-H18 167°; C5-C6-C8-C9 65°,0.33
5,C1-C2-N4-C5 176°; C2-N4-C5-C6 -137°; N4-C5-C6-N7 -58°; C5-C6-N7-H18 -69°; C5-C6-C8-C9 178°,0.50

### CC(=O)NC[C@H](N)CC(N)=O

conformer,shape,relative energy (kcal/mol)
1,C1-C2-N4-C5 180°; C2-N4-C5-C6 -88°; N4-C5-C6-N7 59°; C5-C6-N7-H19 140°; C5-C6-C8-C9 59°; hydrogen bond N7-H···O3 2.15 Å; hydrogen bond N10-H···N7 2.16 Å,0.00
2,C1-C2-N4-C5 -178°; C2-N4-C5-C6 -98°; N4-C5-C6-N7 71°; C5-C6-N7-H19 58°; C5-C6-C8-C9 -47°; hydrogen bond N4-H···O11 2.22 Å,1.91
3,C1-C2-N4-C5 -177°; C2-N4-C5-C6 -96°; N4-C5-C6-N7 60°; C5-C6-N7-H19 52°; C5-C6-C8-C9 -165°; hydrogen bond N10-H···N7 2.04 Å,2.17
4,C1-C2-N4-C5 -179°; C2-N4-C5-C6 -100°; N4-C5-C6-N7 -179°; C5-C6-N7-H19 172°; C5-C6-C8-C9 -77°,2.45
5,C1-C2-N4-C5 -179°; C2-N4-C5-C6 -85°; N4-C5-C6-N7 84°; C5-C6-N7-H19 -37°; C5-C6-C8-C9 -55°; hydrogen bond N4-H···O11 2.17 Å; hydrogen bond N7-H···O3 2.14 Å,2.74